Distorted molecules, computed positions (Å) and forces (eV/Å, ±0.009). Atoms in the order of the SMILES, hydrogens last

CSc1ccc(CN)s1

Energy above the relaxed shape: 1.368 eV

atom,x (Å),y (Å),z (Å),Fx (eV/Å),Fy (eV/Å),Fz (eV/Å)
C1,-0.954,2.170,-2.731,0.877,2.020,-2.981
S2,0.213,0.846,-2.881,0.818,0.517,-2.390
C3,0.107,0.162,-1.377,-4.077,-4.947,1.130
C4,-0.763,-0.966,-1.010,2.043,1.012,1.287
C5,-0.649,-1.340,0.423,0.323,2.426,-4.140
C6,0.186,-0.418,1.051,-1.462,-3.449,1.927
C7,0.534,-0.557,2.532,0.744,0.845,0.302
N8,1.913,-1.105,2.869,-3.317,-1.708,0.103
S9,0.806,0.642,-0.013,3.356,3.691,1.797
H10,-1.949,1.827,-2.668,-1.031,-0.336,0.706
H11,-0.588,2.863,-1.994,-0.457,0.190,0.477
H12,-0.928,2.757,-3.758,0.169,-1.156,1.906
H13,-1.289,-1.502,-1.773,-0.370,-0.205,-0.143
H14,-1.206,-2.163,0.760,-0.333,-0.742,1.000
H15,-0.248,-1.179,3.046,0.902,0.491,-0.661
H16,0.464,0.457,2.952,0.110,-0.377,0.243
H17,1.956,-1.962,2.319,0.122,-0.161,0.383
H18,2.619,-0.580,2.474,1.581,1.885,-0.948

C=C/C=C/[C@@H](OC)OC=C

Energy above the relaxed shape: 10.106 eV

atom,x (Å),y (Å),z (Å),Fx (eV/Å),Fy (eV/Å),Fz (eV/Å)
C1,-1.131,1.652,-3.420,-3.497,5.967,-9.428
C2,-1.392,1.340,-2.310,-14.814,6.283,3.845
C3,-0.792,0.709,-1.495,13.454,-14.249,9.352
C4,-1.081,-0.049,-0.428,-1.186,1.377,1.219
C5,-0.409,-1.102,0.295,3.961,0.048,3.814
O6,1.004,-1.376,-0.044,-7.213,3.185,-3.103
C7,1.501,-2.349,0.683,8.805,5.441,-1.951
O8,-0.075,-0.673,1.914,-0.248,3.583,-3.206
C9,0.506,0.709,1.882,-2.450,-5.680,13.126
C10,0.843,1.127,3.269,-1.723,-1.407,-4.609
H11,-0.291,1.497,-3.790,7.517,-1.835,-3.356
H12,-1.703,2.356,-3.975,-0.782,0.042,-0.501
H13,-2.496,1.632,-1.809,2.300,-0.237,-1.506
H14,0.315,-0.005,-1.902,-2.538,2.663,0.496
H15,-1.907,0.239,0.186,-1.155,0.119,0.119
H16,-1.081,-1.890,0.705,0.812,-0.104,-1.284
H17,2.031,-1.943,1.460,0.049,-0.004,3.272
H18,2.511,-2.368,0.012,-1.077,-0.944,1.233
H19,1.264,-3.234,0.543,-3.419,-8.143,-0.273
H20,0.878,1.091,1.103,2.461,2.793,-6.214
H21,1.324,2.085,3.260,0.224,0.298,0.645
H22,0.504,0.587,4.210,0.519,0.803,-1.690

C=CC[C@@H]1C(=O)OC[C@H]1C(=O)O

Energy above the relaxed shape: 0.428 eV

atom,x (Å),y (Å),z (Å),Fx (eV/Å),Fy (eV/Å),Fz (eV/Å)
C1,-2.164,-1.933,-0.714,0.677,0.402,0.263
C2,-1.300,-1.753,0.306,0.081,-0.092,0.198
C3,0.234,-1.670,0.105,-1.554,-0.826,2.186
C4,0.801,-0.345,0.558,-1.344,0.877,-1.057
C5,0.531,0.007,1.994,-0.166,-0.143,1.412
O6,0.451,-0.737,2.945,0.141,0.837,-1.110
O7,0.379,1.372,2.127,-0.491,-0.973,0.150
C8,0.426,1.999,0.854,1.840,0.156,-0.296
C9,0.252,0.887,-0.187,-1.277,0.307,-0.155
C10,0.872,1.230,-1.537,1.507,-3.023,2.196
O11,1.755,0.550,-1.999,0.201,-0.028,-0.482
O12,0.408,2.289,-2.076,-0.923,2.699,-1.894
H13,-3.223,-1.947,-0.522,-0.176,-0.138,-0.028
H14,-1.842,-1.992,-1.762,-0.047,-0.048,0.542
H15,-1.713,-1.680,1.360,0.703,-0.054,-1.349
H16,0.694,-2.457,0.749,-0.249,0.441,-0.546
H17,0.464,-1.864,-0.909,0.338,-0.108,-1.013
H18,1.840,-0.356,0.389,1.548,-0.028,0.018
H19,-0.284,2.799,0.777,-0.494,0.184,0.178
H20,1.449,2.441,0.799,-0.621,-0.139,-0.297
H21,-0.843,0.762,-0.380,0.687,-0.023,0.253
H22,0.877,2.454,-2.929,-0.382,-0.281,0.832

OCCC1=CC1

Energy above the relaxed shape: 1.974 eV

atom,x (Å),y (Å),z (Å),Fx (eV/Å),Fy (eV/Å),Fz (eV/Å)
O1,-2.121,0.857,0.011,-0.018,-0.004,-0.054
C2,-1.664,-0.360,-0.551,-0.028,-0.021,0.033
C3,-0.218,-0.270,-1.007,0.026,-0.194,0.016
C4,0.697,-0.036,0.128,-3.839,-0.116,-1.305
C5,0.899,0.086,1.404,-3.271,0.101,2.519
C6,1.898,0.487,0.545,7.314,-5.842,-0.617
H7,-1.497,1.109,0.696,0.017,-0.021,0.026
H8,-2.315,-0.562,-1.399,0.005,0.006,-0.007
H9,-1.773,-1.181,0.163,0.000,-0.008,0.007
H10,0.073,-1.194,-1.515,-0.003,-0.017,-0.036
H11,-0.108,0.538,-1.732,0.046,-0.011,0.054
H12,0.533,0.086,2.414,0.048,-0.199,-0.040
H13,2.849,-0.556,0.487,-1.485,2.559,-0.041
H14,2.532,1.238,0.370,1.186,3.765,-0.555